Reaction enthalpies from bond strengths, calculated (gas phase, 298.15 K, bond dissociation enthalpies in kJ/mol, ±2 kJ/mol)

CCCCCC(N)=O + ClCl (chlorine) -> CCCCCCl + NC(=O)Cl; broken C-C in CCCCCC(N)=O 365.9, Cl-Cl in ClCl (chlorine) 242.0; formed C-Cl in CCCCCCl 356.0, C-Cl in NC(=O)Cl 353.2; ΔH 607.9 - 709.2 = -101.3 kJ/mol

C=COC(=O)CCc1ccccc1 + N (ammonia) -> C=COC(=O)CN + Cc1ccccc1 (toluene); broken C-C in C=COC(=O)CCc1ccccc1 309.8, N-H in N (ammonia) 448.6; formed C-N in C=COC(=O)CN 343.9, C-H in Cc1ccccc1 (toluene) 374.7; ΔH 758.4 - 718.6 = 39.8 kJ/mol